## Electron affinities of radicals (computed, isolated molecules, 298.15 K, ±0.5 kcal/mol)

{"radical": "COC1(N[O])CCOCC1C", "anion": "COC1(N[O-])CCOCC1C", "electron_affinity_kcal_per_mol": 20.9}
{"radical": "COC1([N]O)CCOCC1C", "anion": "COC1([N-]O)CCOCC1C", "electron_affinity_kcal_per_mol": 24.6}
{"radical": "CNC(=O)[CH]CCO", "anion": "CNC(=O)[CH-]CCO", "electron_affinity_kcal_per_mol": 41.4}
{"radical": "[CH2]C(=O)OCC#CCOC(C)=O", "anion": "[CH2-]C(=O)OCC#CCOC(C)=O", "electron_affinity_kcal_per_mol": 45.7}
{"radical": "C=C[C]1CC(SC)OC1=O", "anion": "C=C[C-]1CC(SC)OC1=O", "electron_affinity_kcal_per_mol": 47.8}
{"radical": "[CH2]C(=O)n1c(OCC2CC(OC)C2)nc(Cl)c1Br", "anion": "[CH2-]C(=O)n1c(OCC2CC(OC)C2)nc(Cl)c1Br", "electron_affinity_kcal_per_mol": 67.1}